# Calculated reaction enthalpies from bond strengths (gas phase, 298.15 K, bond dissociation enthalpies in kcal/mol, ±0.5 kcal/mol)

O=C1OCC(B(O)O)C1O + hydrogen chloride, Cl → O=C1OCC(Cl)(B(O)O)C1O + hydrogen, [H][H]: ΔH 17.0 kcal/mol
  broken: C-H in O=C1OCC(B(O)O)C1O 92.3, Cl-H in hydrogen chloride, Cl 103.0
  formed: C-Cl in O=C1OCC(Cl)(B(O)O)C1O 74.2, H-H in hydrogen, [H][H] 104.1